Electron affinities of radicals (computed, isolated molecules, 298.15 K, ±2 kJ/mol)

radical: anion; electron affinity (kJ/mol)
COC1(N[NH])CCCC(NN)O1: COC1(N[NH-])CCCC(NN)O1; 30.8
COC1(NN)CCCC(N[NH])O1: COC1(NN)CCCC(N[NH-])O1; 33.0
COC1([N]N)CCCC(NN)O1: COC1([N-]N)CCCC(NN)O1; 71.1
[CH2]C(=O)Nc1cc(N)cc(C#N)n1: [CH2-]C(=O)Nc1cc(N)cc(C#N)n1; 210.5
CC1c2c(csc2[O])OC1N(O)C(=O)O: CC1c2c(csc2[O-])OC1N(O)C(=O)O; 227.3
CC(=O)Nc1cc([NH])cc(C#N)n1: CC(=O)Nc1cc([NH-])cc(C#N)n1; 292.6
CC(=O)[N]c1cc(N)cc(C#N)n1: CC(=O)[N-]c1cc(N)cc(C#N)n1; 317.4
CC(C)C1CC2CCCCOC2(CC2=N[N]C=N2)C1: CC(C)C1CC2CCCCOC2(Cc2nc[n-]n2)C1; 330.9